Proton affinities of CC(=O)NCC1CC1 (computed, isolated molecules, 298.15 K, ±0.5 kcal/mol):

{"ion_formed": "CC(=[OH+])NCC1CC1", "atom": "O", "proton_affinity_kcal_per_mol": 216.9}